# Computed electron affinities of radicals (isolated molecules, 298.15 K, ±0.02 eV)

radical	anion	electron affinity (eV)
O=C([CH]O)N=CBr	O=C([CH-]O)N=CBr	2.172
[O]CC(=O)N=CBr	O=C(C[O-])N=CBr	2.923
O=C([CH]O)N=CCCl	O=C([CH-]O)N=CCCl	2.047
[O]C(=O)CC(=O)N=CF	O=C([O-])CC(=O)N=CF	4.255
O=C(O)[CH]C(=O)N=CF	O=C(O)[CH-]C(=O)N=CF	3.628
[C]#CCCC(=O)N=[N+]=[N-]	[C-]#CCCC(=O)N=[N+]=[N-]	3.147
C#CC[CH]C(=O)N=[N+]=[N-]	C#CC[CH-]C(=O)N=[N+]=[N-]	2.404